## Computed geometry (gas phase, Å, at the energy minimum)

44
C15H20ClN5O3
H 2.35 -1.00 0.61
N 2.20 -1.79 -0.00
H -0.04 -0.50 0.64
C 0.44 -4.48 3.11
O -0.06 1.40 -0.98
C 0.25 0.74 -3.31
H -0.83 1.77 1.55
N 1.95 2.02 2.19
H -1.29 1.47 -4.63
H -2.75 2.35 -2.75
N 1.03 -2.52 2.80
C 0.44 0.38 -1.84
H -2.51 1.27 1.39
N 0.82 -3.44 3.80
H -1.15 3.09 -2.75
H -1.23 3.55 -0.22
C -1.46 1.67 -1.19
C -1.83 2.12 1.28
C 0.90 -2.41 0.24
H 0.58 -0.10 -3.92
H 2.28 1.78 4.16
C 1.42 -1.26 3.06
C 0.76 -3.09 1.58
H -1.81 0.20 -3.53
N 0.39 -4.34 1.76
C -0.19 -1.37 -0.00
H 0.76 -3.22 -0.48
H -1.17 -1.81 0.19
O 1.68 1.24 1.07
C -1.87 2.67 -0.13
H 0.90 1.60 -3.52
H -2.13 2.87 2.01
H -2.89 3.01 -0.37
Cl 0.04 -5.94 3.87
C -0.13 -0.99 -1.47
C -1.69 2.15 -2.61
C 2.03 1.28 3.23
C -1.20 1.10 -3.60
H 2.95 -2.45 0.11
H 1.29 1.84 0.42
O -0.46 -1.78 -2.32
H -2.02 0.73 -1.03
H 1.51 0.31 -1.60
C 1.76 -0.11 3.20
SMILES: CC[C@H]1CCC[C@H](C(=O)C[C@@H](N)c2nc(Cl)nn2C#C/C=N\O)O1

20
C8H11N
C -1.22 -0.19 0.80
H 1.00 1.87 -0.09
H 0.51 -2.85 1.95
C -0.42 0.18 -0.42
H 0.38 1.85 -2.43
C 0.46 -1.85 1.53
H -1.43 2.03 -0.85
C -1.20 1.10 -1.37
H -2.14 0.34 1.00
C -0.82 -1.18 1.62
H -0.33 0.58 -3.14
H 2.73 0.57 0.97
H -2.15 0.63 -1.61
H -1.48 -1.49 2.42
H -0.16 -0.74 -0.95
C 1.63 -1.29 1.13
H 2.53 -1.87 1.25
N -0.52 1.42 -2.61
C 1.79 0.09 0.72
C 0.85 0.81 0.08
SMILES: NCC1C=CC=CC=C1

41
C17H20N2O2
C -4.05 -4.21 0.52
H -3.37 -4.35 3.69
C 3.07 2.21 -2.54
H 2.58 1.39 0.08
C 0.75 1.72 -0.92
C 0.71 0.58 2.00
C -3.34 -3.99 2.67
C 2.86 0.81 -1.96
H 2.36 0.18 -2.70
H -3.36 -2.77 -0.92
C 1.75 2.79 -3.04
H 3.78 2.18 -3.37
H -0.14 -1.96 1.61
C 0.63 2.65 -2.04
N -4.07 -4.67 1.78
H 0.44 2.69 1.72
O 0.89 3.13 -0.71
C 1.48 -0.44 -0.15
C 0.17 1.91 2.44
C -0.43 1.00 -0.28
H 1.16 -1.09 -0.97
C -2.56 -2.42 1.04
H -0.92 1.88 2.49
H -0.36 2.90 -2.39
H 3.82 0.34 -1.73
H -0.99 0.45 -1.04
H 1.44 2.26 -3.94
H 1.86 3.84 -3.31
H 0.57 2.15 3.42
H -1.12 1.69 0.19
C -0.62 -1.19 1.01
C 2.01 0.89 -0.71
C -3.33 -3.10 0.10
H 3.49 2.86 -1.77
N -1.83 -1.28 0.63
H -2.02 -2.35 3.13
C 0.23 -0.01 0.65
C -2.57 -2.87 2.36
H 2.20 -0.97 0.46
H -4.65 -4.77 -0.19
O 1.47 -0.06 2.68
SMILES: CC(=O)[C@]1(/C=N/c2ccncc2)C[C@H]2CCC[C@@H]3O[C@]23C1

41
C17H20N2O2
H -0.98 2.11 3.37
C -0.78 1.08 3.11
H -0.57 0.15 5.01
H -0.22 2.51 0.53
H -2.21 0.25 4.40
N 0.85 -0.50 -1.47
C 3.85 -1.35 -3.41
H -0.88 1.21 -3.63
C -0.70 0.75 1.68
H -1.49 -1.29 -0.85
H 5.35 0.29 -1.05
H -2.64 1.15 -3.77
O -2.71 2.34 -1.55
C -0.98 -0.67 1.18
H 1.75 -1.76 -3.61
C 0.37 0.65 -1.21
H -1.95 2.21 0.69
H -1.55 -2.07 4.27
C 2.52 -1.28 -3.03
H 4.13 -1.89 -4.31
H -1.81 -2.53 1.87
C 3.22 0.01 -1.14
H -0.00 -1.14 1.02
C -1.79 0.85 -3.17
H -2.72 -0.30 -0.05
C -1.75 -1.49 2.20
C 2.19 -0.57 -1.88
H -0.04 -1.68 3.48
C -1.65 -0.45 -0.17
N 4.86 -0.80 -2.72
C -1.92 1.46 -1.79
C -1.02 0.86 -0.69
C -1.18 0.04 4.11
H 0.97 1.56 -1.35
H 3.02 0.53 -0.22
H -2.78 -1.12 2.26
H -1.72 -0.23 -3.11
O 0.50 0.90 2.46
C 4.53 -0.14 -1.61
C -0.97 1.73 0.57
C -1.09 -1.39 3.57
SMILES: CC(=O)[C@]1(/C=N/c2ccncc2)C[C@@H]2CCC[C@H]3O[C@@]23C1

41
C17H20N2O2
H 1.24 2.49 -2.90
C -1.28 -1.68 -0.82
O 2.21 -0.61 -1.73
C -0.96 2.99 2.14
C 0.78 -0.54 -1.46
H 2.60 -2.00 0.34
H 1.92 -1.92 1.97
H -1.16 1.73 -1.36
C 0.46 -0.24 -0.01
H 1.10 2.15 -1.17
H -2.17 -1.06 -0.67
C -1.14 -1.52 1.66
N 0.25 3.25 2.64
C -0.68 1.50 -2.31
H 1.05 0.09 3.51
H -2.52 1.59 1.68
C -1.53 1.73 2.08
H -2.21 0.02 -2.67
H -0.29 -1.97 -2.76
H -1.51 3.85 1.77
C 0.46 0.89 3.10
C 0.60 -2.73 0.48
N -1.35 -0.64 2.55
C -0.33 -1.50 0.38
C 1.97 -2.53 1.06
C 0.93 2.20 3.12
H 1.27 0.08 -3.43
H -0.92 -0.03 -3.84
H -0.19 0.63 0.08
H -1.59 -2.71 -0.92
C 1.38 0.37 -2.40
C -0.79 0.64 2.54
H 1.35 -0.05 0.58
O 0.21 -3.82 0.14
H 2.41 -3.50 1.29
C -0.48 -1.17 -2.04
H -1.10 2.20 -3.04
H 1.91 2.41 3.53
C 0.88 1.77 -2.17
C -1.13 0.07 -2.77
H -1.64 -2.47 1.81
SMILES: CC(=O)[C@]1(/C=N\c2ccncc2)C[C@H]2CCC[C@H]3O[C@]23C1

25
C11H11NO2
C -1.30 -0.33 1.85
O -0.29 -2.28 0.24
C 0.58 0.94 0.78
H -1.28 1.77 1.44
C -1.81 -1.76 -1.53
C 2.67 0.68 -1.06
C -0.57 1.00 1.75
C 0.40 1.30 -0.55
C 1.44 1.17 -1.47
C -1.20 -1.60 -0.14
C 2.86 0.31 0.27
H -0.56 1.69 -0.88
H -2.70 -2.38 -1.43
N -2.46 0.51 -2.65
O -1.84 -0.67 0.56
H 3.82 -0.07 0.59
H 1.97 0.15 2.21
H 3.48 0.58 -1.77
H -0.63 -1.13 2.17
H 1.28 1.46 -2.50
H -0.22 1.26 2.75
C -2.18 -0.49 -2.14
H -2.15 -0.27 2.52
H -1.10 -2.28 -2.15
C 1.82 0.44 1.18
SMILES: N#CCC(=O)OCCc1ccccc1